A distorted molecule: calculated positions (Å) and forces (eV/Å, ±0.009); atoms in the order of the SMILES, hydrogens last

O=C(/C=C/F)OCCCO:

Energy above the relaxed shape: 0.583 eV

19
positions, forces
O 0.071 -0.505 1.479 0.012 0.012 0.029
C -0.570 -0.966 0.557 -0.071 0.004 -0.050
C -0.805 -2.399 0.329 0.047 0.010 0.020
C -0.250 -3.269 1.165 -0.007 -0.033 -0.005
F -0.423 -4.579 1.019 0.009 0.029 0.005
O -1.158 -0.236 -0.390 -0.168 -0.210 0.215
C -1.076 1.202 -0.280 0.425 -0.320 -1.284
C 0.040 1.722 -1.249 -0.745 5.461 8.051
C 1.402 1.883 -0.483 -0.361 -0.653 -1.241
O 2.016 0.632 -0.248 0.198 0.034 0.106
H -1.411 -2.714 -0.505 -0.015 -0.010 -0.016
H 0.371 -3.002 2.007 -0.013 -0.004 -0.006
H -0.960 1.468 0.770 0.301 0.145 -0.192
H -2.047 1.540 -0.632 -0.040 -0.011 0.036
H 0.101 1.223 -2.067 0.399 -3.206 -5.187
H -0.273 2.806 -1.403 0.308 -1.217 -0.419
H 1.323 2.456 0.446 -0.384 -0.039 -0.165
H 2.068 2.428 -1.150 0.130 0.026 0.069
H 1.594 0.243 0.523 -0.026 -0.021 0.035